**Conformers (computed, gas phase, atoms numbered as in the SMILES, hydrogens last, ±0.4 kJ/mol)**

**C=C[C@H](S/C=C\CC)C(C)C**

conformer	shape	energy above the lowest (kJ/mol)
1	C1-C2-C3-S4 -118°; C2-C3-S4-C5 66°; C3-S4-C5-C6 156°; C5-C6-C7-C8 -129°; C2-C3-C9-C10 -68°	0.0
2	C1-C2-C3-S4 -118°; C2-C3-S4-C5 66°; C3-S4-C5-C6 157°; C5-C6-C7-C8 98°; C2-C3-C9-C10 -67°	0.1
3	C1-C2-C3-S4 -115°; C2-C3-S4-C5 63°; C3-S4-C5-C6 179°; C5-C6-C7-C8 -106°; C2-C3-C9-C10 -178°	0.9
4	C1-C2-C3-S4 -118°; C2-C3-S4-C5 66°; C3-S4-C5-C6 -180°; C5-C6-C7-C8 -109°; C2-C3-C9-C10 58°	1.2
5	C1-C2-C3-S4 -118°; C2-C3-S4-C5 68°; C3-S4-C5-C6 177°; C5-C6-C7-C8 -113°; C2-C3-C9-C10 65°	3.2

**C=C[C@H](S/C=C/CC)[Si](C)(C)C**

conformer	shape	energy above the lowest (kJ/mol)
1	C1-C2-C3-S4 -125°; C2-C3-S4-C5 62°; C3-S4-C5-C6 141°; C5-C6-C7-C8 121°; C2-C3-Si9-C10 176°	0.0
2	C1-C2-C3-S4 -123°; C2-C3-S4-C5 62°; C3-S4-C5-C6 141°; C5-C6-C7-C8 2°; C2-C3-Si9-C10 179°	0.3
3	C1-C2-C3-S4 -126°; C2-C3-S4-C5 59°; C3-S4-C5-C6 -142°; C5-C6-C7-C8 -119°; C2-C3-Si9-C10 -63°	0.9
4	C1-C2-C3-S4 17°; C2-C3-S4-C5 70°; C3-S4-C5-C6 143°; C5-C6-C7-C8 -116°; C2-C3-Si9-C10 -165°	2.5
5	C1-C2-C3-S4 17°; C2-C3-S4-C5 62°; C3-S4-C5-C6 -148°; C5-C6-C7-C8 -3°; C2-C3-Si9-C10 69°	3.6